Calculated electron affinities of radicals (isolated molecules, 298.15 K, ±1.9 kJ/mol):

radical	anion	electron affinity (kJ/mol)
[NH]c1ncns1	[NH-]c1ncns1	260.0
C1CC2C[N]C2CN1	C1CC2C[N-]C2CN1	86.7
C1CC2CNC2C[N]1	C1CC2CNC2C[N-]1	91.5